**Computed acidities (isolated molecules, 298.15 K, ±2 kJ/mol)**

**NCNc1cccc(CN)c1**

ion formed           atom  deprotonation enthalpy (kJ/mol)
NC[N-]c1cccc(CN)c1   N     1502.4
[NH-]CNc1cccc(CN)c1  N     1595.3
[NH-]Cc1cccc(NCN)c1  N     1628.6

**CC(=O)CCC(=O)C(=O)CS**

ion formed                 atom  deprotonation enthalpy (kJ/mol)
CC(=O)CCC(=O)C(=O)C[S-]    S     1386.3
CC(=O)C[CH-]C(=O)C(=O)CS   C     1416.4
CC(=O)CCC(=O)C(=O)[CH-]S   C     1420.6
CC(=O)[CH-]CC(=O)C(=O)CS   C     1443.3
[CH2-]C(=O)CCC(=O)C(=O)CS  C     1448.9

**NCCCCl**

ion formed  atom  deprotonation enthalpy (kJ/mol)
[NH-]CCCCl  N     1627.5

**FC(F)C1CCNCN1**

ion formed        atom  deprotonation enthalpy (kJ/mol)
FC(F)C1CCNC[N-]1  N     1576.5
FC(F)C1CC[N-]CN1  N     1600.3

**COCCC(=O)CCO**

ion formed        atom  deprotonation enthalpy (kJ/mol)
COC[CH-]C(=O)CCO  C     1463.7
COCCC(=O)[CH-]CO  C     1491.3
COCCC(=O)CC[O-]   O     1527.8

**C#CCCC#CBr**

ion formed     atom  deprotonation enthalpy (kJ/mol)
[C-]#CCCC#CBr  C     1571.0